## Isomers, computed (gas phase, 298.15 K)

### C6H6O2S (±1.7 kJ/mol)

| isomer | ΔH relative to the lowest isomer listed (kJ/mol) |
| --- | --- |
| Cc1ccc(C(=O)O)s1 | 0.0 |
| O=C[C@H](S)c1ccoc1 | 166.2 |

### C7H10N2O2 (±2 kJ/mol)

| isomer | ΔH relative to the lowest isomer listed (kJ/mol) |
| --- | --- |
| CC(=O)N[C@H](C=O)CCC#N | 42.9 |
| CC(=O)CC[C@H](C#N)C(N)=O | 4.0 |
| CC(=O)C[C@H](C#N)CC(N)=O | 0.0 |
| N#C[C@H](C[N+](=O)[O-])C1CCC1 | 397.2 |
| CC(=O)NC[C@H](C#N)[C@@H]1CO1 | 143.8 |

### C14H22N4O2S2 (±1.3 kJ/mol)

| isomer | ΔH relative to the lowest isomer listed (kJ/mol) |
| --- | --- |
| CCO[C@H]1C[C@H]2CSC[C@@H]2N[C@@H]1Sc1ncc(NO)c(C)n1 | 6.8 |
| CCO[C@H]1C[C@H]2CSC[C@H]2N[C@@H]1Sc1ncc(NO)c(C)n1 | 11.4 |
| CCO[C@H]1C[C@H]2CSC[C@@H]2N[C@H]1Sc1ncc(NO)c(C)n1 | 0.0 |
| CCO[C@H]1C[C@@H]2CSC[C@H]2N[C@H]1Sc1ncc(NO)c(C)n1 | 9.9 |

### C11H11ClO3 (±1 kJ/mol)

| isomer | ΔH relative to the lowest isomer listed (kJ/mol) |
| --- | --- |
| O=C(/C=C(/O)CO)Cc1ccc(Cl)cc1 | 26.7 |
| O=C(/C=C(\O)CO)Cc1ccc(Cl)cc1 | 0.0 |

### C6H8F3NO3 (±1 kJ/mol)

| isomer | ΔH relative to the lowest isomer listed (kJ/mol) |
| --- | --- |
| O=[N+]([O-])[C@H]1CC[C@@H](OC(F)(F)F)C1 | 6.9 |
| O=[N+]([O-])[C@H]1CC[C@H](OC(F)(F)F)C1 | 0.0 |

### C6H6BrF3O (±2 kJ/mol)

| isomer | ΔH relative to the lowest isomer listed (kJ/mol) |
| --- | --- |
| O=C(/C=C/CBr)CC(F)(F)F | 7.5 |
| C=C(Br)CO/C=C/C(F)(F)F | 102.4 |
| C=CO[C@H](Br)/C=C/C(F)(F)F | 99.2 |
| O=C(/C=C/CC(F)(F)F)CBr | 3.9 |
| FC(F)(F)O[C@H]1CCC=C1Br | 0.0 |
| C#CCC[C@H](Br)OC(F)(F)F | 121.4 |

### C8H12ClF3O4 (±1.1 kJ/mol)

| isomer | ΔH relative to the lowest isomer listed (kJ/mol) |
| --- | --- |
| OC[C@H]1CO[C@@H](Cl)C[C@@]1(CO)OC(F)(F)F | 5.4 |
| OC[C@H]1CO[C@@H](Cl)C[C@]1(CO)OC(F)(F)F | 0.0 |
| OC[C@H]1CO[C@H](Cl)C[C@@]1(CO)OC(F)(F)F | 1.1 |
| OC[C@H]1CO[C@H](Cl)C[C@]1(CO)OC(F)(F)F | 5.1 |

### C9H10O (±0.8 kJ/mol)

| isomer | ΔH relative to the lowest isomer listed (kJ/mol) |
| --- | --- |
| C#C/C(=C\C(C)=O)C1CC1 | 9.0 |
| C#C/C(=C/C(C)=O)C1CC1 | 0.0 |